Vibrations (calculated, gas phase, harmonic)

**CC#CC(=O)CC(=O)N(C)C, C8H11NO2**

Frequencies (harmonic, cm-1): 16, 24, 41, 53, 76, 110, 131, 135, 185, 248, 295, 320, 364, 385, 420, 464, 550, 567, 628, 666, 743, 832, 962, 999, 1030, 1051, 1058, 1090, 1122, 1135, 1182, 1214, 1280, 1288, 1308, 1416, 1437, 1452, 1471, 1485, 1489, 1490, 1502, 1515, 1516, 1556, 1716, 1730, 2294, 3026, 3030, 3054, 3081, 3085, 3088, 3130, 3136, 3149, 3178, 3186
Zero-point energy: 111.8 kcal/mol
Entropy at 298.15 K (vibrations below 60 cm^-1 counted as 60): 486.4 J/(mol K)
Rotational constants (GHz): 1.443, 0.732, 0.589

**CC#CC(=O)CC(=O)OC(F)(F)F, C7H5F3O3**

Frequencies (harmonic, cm-1): 17, 32, 33, 43, 71, 114, 129, 171, 182, 296, 346, 365, 370, 400, 442, 530, 556, 573, 594, 637, 648, 737, 797, 856, 965, 981, 1019, 1051, 1058, 1144, 1194, 1252, 1262, 1283, 1296, 1320, 1417, 1452, 1484, 1487, 1743, 1864, 2290, 3054, 3085, 3133, 3136, 3150
Zero-point energy: 71.6 kcal/mol
Entropy at 298.15 K (vibrations below 60 cm^-1 counted as 60): 488.7 J/(mol K)
Rotational constants (GHz): 1.034, 0.577, 0.473

**CC#CC(=O)CC(=O)SC, C7H8O2S**

Frequencies (harmonic, cm-1): 13, 20, 35, 61, 91, 108, 126, 182, 213, 300, 346, 364, 381, 495, 552, 581, 597, 687, 745, 776, 942, 983, 990, 1017, 1051, 1058, 1074, 1194, 1267, 1291, 1356, 1416, 1457, 1468, 1479, 1485, 1489, 1728, 1746, 2294, 3054, 3066, 3069, 3131, 3135, 3141, 3168, 3168
Zero-point energy: 83.5 kcal/mol
Entropy at 298.15 K (vibrations below 60 cm^-1 counted as 60): 469.8 J/(mol K)
Rotational constants (GHz): 1.421, 0.751, 0.588